Calculated electron affinities of radicals (gas phase, 298.15 K, ±0.02 eV):

| radical | anion | electron affinity (eV) |
| --- | --- | --- |
| [NH]S(=O)(=O)c1nc(Cl)n[nH]1 | [NH-]S(=O)(=O)c1nc(Cl)n[nH]1 | 4.220 |
| NS(=O)(=O)C1=NC(Cl)=N[N]1 | NS(=O)(=O)c1nc(Cl)n[n-]1 | 4.475 |